Reaction energies (calculated, gas phase, 298.15 K, ±0.03 eV)

| reaction | reaction enthalpy (eV) | ΔG (eV) |
| --- | --- | --- |
| CC(=O)OC1NC(=O)C1C(F)F + O (water) -> CC(=O)O (acetic acid) + O=C1NC(O)C1C(F)F | 0.121 | 0.079 |
| CC(=O)OC1NC(=O)C1C(F)F + ClCl (chlorine) -> CC(=O)OC1NC(=O)C1C(F)(F)Cl + Cl (hydrogen chloride) | -1.234 | -1.190 |
| CC(=O)OC1NC(=O)C1C(F)F + ClCl (chlorine) -> CC(=O)OC1NC(=O)C1(Cl)C(F)F + Cl (hydrogen chloride) | -1.001 | -0.957 |
| CC(=O)OC1NC(=O)C1C(F)F + C (methane) -> CC (ethane) + O=COC1NC(=O)C1C(F)F | 0.535 | 0.516 |
| CC(=O)OC1NC(=O)C1P(C)C + O (water) -> CC(=O)O (acetic acid) + CP(C)C1C(=O)NC1O | 0.097 | 0.030 |
| CC(=O)OC1NC(=O)C1P(C)C + ClCl (chlorine) -> CC(=O)OC1(Cl)NC(=O)C1P(C)C + Cl (hydrogen chloride) | -1.212 | -1.155 |
| CC(=O)OC1NC(=O)C1P(C)C + C (methane) -> CC (ethane) + CP(C)C1C(=O)NC1OC=O | 0.529 | 0.523 |
| CC(=O)OC1NC(=O)C1P(C)C + ClCl (chlorine) -> CC(=O)OC1NC(=O)C1P(C)CCl + Cl (hydrogen chloride) | -1.136 | -1.097 |
| CC(C)(C)C1C(=O)NC1B(O)O + C (methane) -> CC (ethane) + CC(C)C1C(=O)NC1B(O)O | 0.220 | 0.159 |
| CC(C)(C)C1C(=O)NC1B(O)O + ClCl (chlorine) -> CC(C)(C)C1C(=O)NC1(Cl)B(O)O + Cl (hydrogen chloride) | -1.303 | -1.264 |
| CC(C)(C)C1C(=O)NC1B(O)O + ClCl (chlorine) -> CC(C)(C)C1(Cl)C(=O)NC1B(O)O + Cl (hydrogen chloride) | -1.238 | -1.197 |